Geometry and vibrations, calculated (isolated molecules, Å, at the energy minimum)

COc1cccc([C@@H](Cl)C(=O)OCC(F)F)c1CCO, C13H15ClF2O4

35
C13H15ClF2O4
Cl 1.348 3.156 -2.258
H 3.243 1.609 2.436
H -3.410 -3.308 -0.878
H 1.530 -0.941 2.467
C 2.307 1.087 2.249
H -3.173 2.507 0.060
F 3.505 -0.925 2.250
C 1.227 1.764 -1.165
O -2.084 -1.802 -0.956
H -0.859 3.241 -0.428
O 2.051 0.981 0.850
H 1.120 -0.676 -2.410
C -2.434 1.793 -0.275
C 1.241 -1.817 -0.601
H 1.716 -2.700 -1.036
O 1.801 3.215 0.714
H -0.394 -2.479 0.211
H 2.025 -1.164 -0.225
C -2.786 0.452 -0.410
F 2.509 -0.304 4.097
O 0.462 -2.178 0.529
C 2.389 -0.333 2.745
C -3.408 -2.239 -0.694
H -4.119 -1.753 -1.363
H -3.790 0.138 -0.172
C -1.146 2.206 -0.551
C -1.834 -0.461 -0.839
C -0.195 1.280 -0.993
C -0.524 -0.064 -1.168
H 1.863 0.986 -1.571
C 1.742 2.127 0.221
H -0.155 -1.853 -2.231
H 1.490 1.612 2.741
C 0.428 -1.111 -1.688
H -3.688 -2.045 0.342

Frequencies (harmonic, cm-1): 28, 38, 44, 58, 67, 78, 82, 96, 109, 137, 167, 173, 188, 212, 227, 258, 266, 289, 303, 310, 342, 375, 405, 452, 475, 484, 506, 521, 558, 586, 595, 617, 672, 729, 753, 790, 800, 823, 833, 868, 897, 914, 928, 968, 982, 988, 1060, 1066, 1103, 1111, 1120, 1128, 1139, 1164, 1184, 1187, 1194, 1201, 1212, 1220, 1253, 1264, 1272, 1282, 1300, 1320, 1346, 1362, 1377, 1386, 1419, 1457, 1472, 1477, 1502, 1503, 1506, 1507, 1510, 1522, 1530, 1636, 1650, 1826, 3023, 3030, 3060, 3082, 3101, 3103, 3116, 3130, 3146, 3152, 3160, 3190, 3205, 3226, 3796
Zero-point energy: 713.4 kJ/mol
Entropy at 298.15 K (vibrations below 60 cm^-1 counted as 60): 618.1 J/(mol K)
Rotational constants (GHz): 0.331, 0.257, 0.182

COc1cccc([C@@](F)(CCl)c2ccnnc2)n1, C12H11ClFN3O

29
C12H11ClFN3O
C -1.116 -3.781 -0.793
C -1.182 -1.618 0.707
H 0.858 -0.398 2.106
H -2.348 1.632 1.436
H -2.419 3.278 2.119
H 1.945 -1.785 1.829
C 1.652 -0.798 1.483
C -0.382 2.380 -0.211
Cl 3.055 0.276 1.642
C 1.004 2.212 -2.135
H -1.292 -0.744 1.332
C 0.827 0.476 -0.525
C 0.116 2.954 -1.391
C 1.378 0.934 -1.701
C 1.170 -0.888 0.043
C -1.774 2.524 1.681
N -2.203 -3.528 -0.072
H 0.876 -3.224 -1.411
F 2.193 -1.432 -0.714
H 1.414 2.615 -3.049
O -1.245 3.122 0.500
H -0.201 3.944 -1.678
H -1.162 -4.685 -1.384
H 2.082 0.332 -2.251
C 0.017 -2.970 -0.810
N -2.232 -2.432 0.686
C -0.010 -1.836 -0.028
N -0.045 1.180 0.218
H -0.975 2.260 2.371

Frequencies (harmonic, cm-1): 19, 42, 60, 71, 98, 112, 150, 194, 199, 211, 241, 262, 279, 293, 323, 363, 378, 456, 466, 492, 505, 575, 622, 638, 671, 702, 710, 753, 770, 795, 820, 854, 881, 900, 914, 956, 984, 1000, 1006, 1008, 1016, 1063, 1073, 1091, 1095, 1117, 1158, 1168, 1178, 1185, 1214, 1235, 1261, 1297, 1306, 1316, 1327, 1374, 1385, 1453, 1457, 1476, 1483, 1497, 1512, 1514, 1594, 1624, 1631, 1655, 3050, 3101, 3128, 3171, 3174, 3194, 3198, 3209, 3226, 3226, 3241
Zero-point energy: 570.9 kJ/mol
Entropy at 298.15 K (vibrations below 60 cm^-1 counted as 60): 532.6 J/(mol K)
Rotational constants (GHz): 0.473, 0.313, 0.255

COc1cccc(C(F)(F)F)c1Nc1nnnn1C, C10H10F3N5O

29
C10H10F3N5O
C 0.855 2.711 -0.443
H 0.332 -0.185 3.639
H 1.325 -2.907 -1.597
C -0.841 2.119 -2.187
N -0.433 -2.319 -0.728
N -0.823 -3.595 -0.501
C -1.480 -1.525 -0.468
F -2.173 2.183 -2.024
C 0.489 -0.986 2.917
H 1.558 -1.147 2.770
C 1.541 2.422 0.725
C -0.131 1.838 -0.891
H 1.772 1.072 2.370
H 1.516 -1.650 -0.354
H 0.028 -1.900 3.276
F -0.461 3.281 -2.720
C 0.232 0.420 1.025
H 2.314 3.090 1.077
C -0.462 0.688 -0.170
F -0.603 1.172 -3.101
H 1.084 3.597 -1.013
N -2.063 -3.543 -0.160
N -1.485 -0.163 -0.634
C 0.900 -2.000 -1.180
N -2.512 -2.262 -0.121
C 1.239 1.278 1.455
H 0.844 -1.230 -1.946
H -2.408 0.231 -0.703
O -0.156 -0.693 1.688

Frequencies (harmonic, cm-1): 33, 45, 55, 67, 70, 127, 148, 151, 175, 193, 226, 240, 262, 292, 303, 314, 334, 347, 375, 398, 451, 511, 525, 546, 571, 610, 648, 660, 700, 722, 725, 744, 758, 798, 831, 882, 906, 909, 986, 994, 1054, 1083, 1108, 1125, 1156, 1163, 1175, 1183, 1200, 1214, 1232, 1253, 1269, 1308, 1310, 1326, 1337, 1363, 1413, 1451, 1480, 1497, 1508, 1511, 1512, 1519, 1528, 1572, 1632, 1643, 1652, 3029, 3058, 3102, 3135, 3172, 3174, 3203, 3225, 3234, 3616
Zero-point energy: 552.4 kJ/mol
Entropy at 298.15 K (vibrations below 60 cm^-1 counted as 60): 553.2 J/(mol K)
Rotational constants (GHz): 0.565, 0.323, 0.241

COc1cccc(C(F)F)c1CO, C9H10F2O2

23
C9H10F2O2
H -2.369 -2.604 0.055
H 1.670 2.795 -0.006
C 1.993 -0.336 -1.021
F 3.038 2.131 -1.272
C 1.740 2.154 -0.883
C 0.277 -1.814 -0.188
C -2.231 -2.089 1.006
O -1.692 -0.794 0.807
C 1.222 0.763 -0.644
C -0.478 -0.710 0.187
H -1.510 0.995 2.044
C 1.513 -1.615 -0.798
H -0.509 2.694 0.061
H 2.958 -0.181 -1.478
C -0.024 0.596 -0.045
H -1.886 1.624 -0.123
C -0.918 1.738 0.371
H -0.076 -2.818 -0.011
O -1.081 1.813 1.778
H 2.104 -2.471 -1.088
H -1.590 -2.687 1.655
H -3.194 -1.942 1.483
F 1.040 2.755 -1.889

Frequencies (harmonic, cm-1): 51, 70, 90, 112, 154, 179, 213, 262, 282, 313, 326, 361, 398, 452, 507, 527, 554, 583, 602, 674, 744, 773, 818, 835, 901, 922, 988, 996, 1063, 1084, 1096, 1115, 1156, 1184, 1195, 1212, 1214, 1231, 1290, 1302, 1348, 1377, 1392, 1414, 1435, 1479, 1507, 1510, 1515, 1521, 1522, 1644, 1655, 3030, 3036, 3102, 3102, 3146, 3162, 3196, 3223, 3229, 3819
Zero-point energy: 473.7 kJ/mol
Entropy at 298.15 K (vibrations below 60 cm^-1 counted as 60): 456.8 J/(mol K)
Rotational constants (GHz): 1.259, 0.576, 0.428

COc1cccc(C(F)F)c1N, C8H9F2NO

21
C8H9F2NO
O -1.322 -0.954 1.388
C -0.622 -0.062 0.629
C -0.799 1.311 0.650
H -3.060 0.128 1.718
H -2.743 -1.268 2.771
C -2.293 -0.419 2.267
C 0.920 1.564 -1.019
N 0.526 -2.028 -0.186
H 2.863 -1.051 -1.281
H -0.172 3.195 -0.163
C 2.163 -0.457 -1.869
H -0.193 -2.506 0.333
C 1.101 0.182 -1.034
C 0.331 -0.649 -0.222
H -1.533 1.759 1.302
H 0.687 -2.448 -1.087
H 1.531 2.184 -1.657
F 1.605 -1.309 -2.792
F 2.869 0.461 -2.569
H -1.832 0.241 3.004
C -0.027 2.125 -0.182

Frequencies (harmonic, cm-1): 60, 77, 131, 170, 194, 250, 257, 305, 321, 350, 394, 399, 517, 522, 550, 559, 597, 656, 684, 748, 767, 821, 853, 898, 926, 973, 1062, 1099, 1108, 1136, 1180, 1185, 1216, 1222, 1277, 1302, 1316, 1374, 1389, 1418, 1481, 1506, 1515, 1522, 1534, 1639, 1656, 1676, 3025, 3088, 3094, 3158, 3199, 3219, 3225, 3567, 3668
Zero-point energy: 430.9 kJ/mol
Entropy at 298.15 K (vibrations below 60 cm^-1 counted as 60): 429.4 J/(mol K)
Rotational constants (GHz): 1.849, 0.614, 0.477

COc1cccc(/C=N\O)c1, C8H9NO2

20
C8H9NO2
C -0.019 1.131 -2.238
C -0.358 -0.561 1.140
H 2.087 -1.577 3.009
H 2.964 1.070 -2.347
H 2.128 -0.091 2.034
H -3.605 -0.058 0.334
C 1.735 -1.107 2.096
O 2.175 0.853 -1.846
H -2.191 -1.012 2.143
H -0.769 1.506 -2.924
H 2.078 -1.681 1.234
C 0.254 -0.014 0.019
N 1.164 1.318 -2.694
C -0.539 0.526 -1.007
O 0.322 -1.106 2.182
H -2.541 0.921 -1.673
C -1.750 -0.579 1.257
C -1.930 0.505 -0.884
H 1.323 0.004 -0.077
C -2.528 -0.046 0.244

Frequencies (harmonic, cm-1): 36, 96, 146, 157, 222, 265, 285, 346, 401, 447, 460, 477, 516, 562, 644, 703, 712, 795, 800, 885, 900, 922, 932, 988, 990, 1012, 1084, 1106, 1182, 1183, 1193, 1220, 1299, 1316, 1360, 1361, 1400, 1470, 1494, 1507, 1516, 1527, 1636, 1645, 1692, 3025, 3094, 3159, 3165, 3184, 3198, 3212, 3291, 3841
Zero-point energy: 419.0 kJ/mol
Entropy at 298.15 K (vibrations below 60 cm^-1 counted as 60): 410.2 J/(mol K)
Rotational constants (GHz): 1.531, 0.901, 0.569